## Reaction enthalpies from bond strengths, computed (isolated molecules, 298.15 K, bond dissociation enthalpies in kJ/mol, ±2 kJ/mol)

C=COC(C=C)OC(C)=O + C -> C=COC(C)C=C + CC(=O)O
Broken: C-O in C=COC(C=C)OC(C)=O 316.8, C-H in C 438.0
Formed: C-C in C=COC(C)C=C 310.1, O-H in CC(=O)O 457.3
ΔH = 754.8 - 767.4 = -12.6 kJ/mol